# Calculated geometry (gas phase, Å, at the energy minimum)

30
C11H12N3O3P
O -0.2331 -1.2154 -0.5869
H -5.0337 -2.1844 -0.3028
H -4.4312 1.5218 1.7601
C -0.8360 -0.2092 -0.2626
O 0.3799 3.1354 -0.4155
C 1.3033 1.2492 0.0454
C -0.0965 1.0772 -0.2121
C 2.9827 -0.6694 -1.0793
N 1.5690 2.5220 -0.0694
H -2.5853 -2.1153 -0.9193
H 3.7423 1.7587 1.7332
C -4.3879 -1.3743 0.0023
H 4.8177 0.5104 1.1049
H 3.3070 0.1506 -1.7235
C -4.0523 0.7051 1.1541
O -6.2110 -0.3703 1.1064
C 4.0690 -1.7340 -0.9605
H -6.4274 0.4013 1.6364
C -2.2814 -0.2455 0.0814
P 2.5276 0.0032 0.5772
C 3.9485 1.1248 0.8733
H 4.9871 -1.3272 -0.5368
H 4.1642 1.7555 0.0124
H 4.3117 -2.1424 -1.9405
C -4.9009 -0.3326 0.7662
N -2.7700 0.7560 0.8167
C -3.0487 -1.3316 -0.3391
N -0.6304 2.2339 -0.4940
H 3.7402 -2.5555 -0.3248
H 2.0754 -1.0978 -1.5027
SMILES: CC[P@@](C)c1nonc1C(=O)c1ccc(O)cn1